Isomers, computed (gas phase, 298.15 K)

**C13H18N2O2 (±0.7 kcal/mol)**

| isomer | enthalpy above the lowest of these (kcal/mol) |
| --- | --- |
| O=C(c1cnno1)[C@H]1CCC[C@H]2CCCC[C@@H]21 | 8.7 |
| c1cc2c(cc1OC[C@H]1CCCO1)NCNC2 | 0.0 |

**C6H14N2 (±0.18 kcal/mol)**

| isomer | enthalpy above the lowest of these (kcal/mol) |
| --- | --- |
| CC/C=N\CN(C)C | 3.8 |
| CC/C=N/CN(C)C | 0.0 |

**C13H21N2O3P (±0.3 kcal/mol)**

| isomer | enthalpy above the lowest of these (kcal/mol) |
| --- | --- |
| COC(=O)[C@H]1CO[C@H]2C[C@@H](N)C[C@@H](P(C)C)[C@]21C#N | 2.1 |
| COC(=O)[C@H]1CO[C@H]2C[C@@H](N)C[C@@H](P(C)C)[C@@]21C#N | 0.2 |
| COC(=O)[C@H]1CO[C@H]2C[C@H](N)C[C@@H](P(C)C)[C@@]21C#N | 0.1 |
| COC(=O)[C@H]1CO[C@H]2C[C@H](N)C[C@@H](P(C)C)[C@]21C#N | 0.0 |

**C8H14OS (±0.2 kcal/mol)**

| isomer | enthalpy above the lowest of these (kcal/mol) |
| --- | --- |
| C[C@H]1CCC=C[C@H]1[S@@](C)=O | 1.7 |
| C[C@H]1CCC=C[C@@H]1[S@](C)=O | 1.6 |
| C[C@H]1CCC=C[C@H]1[S@](C)=O | 1.6 |
| C[C@H]1CCC=C[C@@H]1[S@@](C)=O | 0.0 |